Reaction energies (computed, gas phase, 298.15 K, ±0.03 eV)

reaction: heat of reaction (eV) | Gibbs energy of reaction (eV)
acetic acid, CC(=O)O + OCCCC1CC1 ⇌ CC(=O)OCCCC1CC1 + water, O: -0.206 | -0.141
N=C(N)CCc1ccc([N+](=O)[O-])cc1 + water, O ⇌ N=C(N)CCc1ccccc1 + nitric acid, O[N+](=O)[O-]: 1.317 | 1.258
CC(=O)OC(O)C(=O)OC(Cl)CO + hydrogen chloride, Cl ⇌ CC(=O)OC(O)C(=O)OCCO + chlorine, ClCl: 1.220 | 1.205
ammonia, N + O=C(O)N1CCNCC1 ⇌ NC(=O)N1CCNCC1 + water, O: 0.098 | 0.094